A relaxed molecule, calculated positions (Å). Atoms in the order of the SMILES, hydrogens last

COC/C=C/[C@H](O)c1ccc(C(F)(F)F)cc1:

{"atoms": ["C", "O", "C", "C", "C", "C", "O", "C", "C", "C", "C", "C", "F", "F", "F", "C", "C", "H", "H", "H", "H", "H", "H", "H", "H", "H", "H", "H", "H", "H"],
 "positions": [[-0.239, 3.261, 3.67], [-0.512, 2.15, 2.848], [-1.674, 2.346, 2.085], [-1.929, 1.165, 1.21], [-1.131, 0.102, 1.124], [-1.417, -1.066, 0.228], [-1.551, -2.261, 0.987], [-0.294, -1.261, -0.761], [-0.224, -0.433, -1.881], [0.828, -0.542, -2.777], [1.824, -1.486, -2.551], [2.943, -1.633, -3.538], [2.633, -2.494, -4.521], [4.062, -2.09, -2.964], [3.244, -0.471, -4.128], [1.761, -2.322, -1.444], [0.703, -2.208, -0.55], [-1.056, 3.443, 4.373], [-0.081, 4.164, 3.073], [0.667, 3.036, 4.223], [-1.574, 3.248, 1.464], [-2.539, 2.511, 2.743], [-2.829, 1.218, 0.605], [-0.229, 0.045, 1.721], [-2.339, -0.87, -0.331], [-2.11, -2.06, 1.74], [-0.996, 0.309, -2.046], [0.881, 0.105, -3.641], [2.539, -3.053, -1.275], [0.643, -2.856, 0.312]]}

Bonds of each atom but hydrogen, with their lengths:
C1: O2 1.409, H18 1.093, H19 1.094, H20 1.085
O2: C1 1.409, C3 1.404
C3: O2 1.404, C4 1.492, H21 1.100, H22 1.099
C4: C3 1.492, C5 1.332, H23 1.086
C5: C4 1.332, C6 1.500, H24 1.083
C6: C5 1.500, O7 1.422, C8 1.509, H25 1.096
O7: C6 1.422, H26 0.959
C8: C6 1.509, C9 1.395, C17 1.391
C9: C8 1.395, C10 1.386, H27 1.083
C10: C9 1.386, C11 1.391, H28 1.081
C11: C10 1.391, C12 1.499, C16 1.389
C12: C11 1.499, F13 1.343, F14 1.338, F15 1.338
F13: C12 1.343
F14: C12 1.338
F15: C12 1.338
C16: C11 1.389, C17 1.390, H29 1.081
C17: C8 1.391, C16 1.390, H30 1.080